# Tautomers, computed (isolated molecules, 298.15 K, from a machine-learned potential, ±0.4 kcal/mol)

tautomer A: tautomer B; ΔH (A to B) (kcal/mol); ΔG (A to B) (kcal/mol)
C=CC1C=C(O)N(C)C1: C=CC1CC(=O)N(C)C1; -27.9; -28.3
C=CC1C=C(O)N(N)C1: C=CC1CC(=O)N(N)C1; -24.0; -24.7
C=CC1C=C(O)N(O)C1: C=CC1CC(=O)N(O)C1; -22.2; -22.3
C=CN1CC(C)C=C1O: C=CN1CC(C)CC1=O; -27.2; -26.9
C=CN1CC(F)C=C1O: C=CN1CC(F)CC1=O; -23.8; -23.5
C=CN1CC(O)C=C1O: C=CN1CC(O)CC1=O; -24.2; -23.9
C=C(O)C1C=C(O)NC1: CC(=O)C1CNC(=O)C1; -35.9; -36.9
C=C(O)C1CN=C(O)C1: CC(=O)C1CNC(=O)C1; -22.0; -22.8
CC(O)=C1C=C(O)NC1: CC(=O)C1CNC(=O)C1; -32.3; -32.3
CC(O)=C1CNC(=O)C1: CC(=O)C1CNC(=O)C1; -9.1; -9.0
CC(C)C1C=C(O)NC1: CC(C)C1CNC(=O)C1; -26.8; -26.7
CC(C)C1CN=C(O)C1: CC(C)C1CNC(=O)C1; -11.6; -11.8
CC(C)N1CCC=C1O: CC(C)N1CCCC1=O; -28.8; -29.0
CC1C=C(O)N(C#N)C1: CC1CC(=O)N(C#N)C1; -23.5; -23.4
CC1C=C(O)N(CN)C1: CC1CC(=O)N(CN)C1; -25.4; -26.4
CC1C=C(O)N(O)C1: CC1CC(=O)N(O)C1; -22.0; -22.1